**Bond lengths and angles, computed (isolated molecules, atoms numbered as in the SMILES, hydrogens last)**

**CC(C)(C)[C@@H]1CCC[C@@H](S)N1**

bond: length (Å)
C1-C2: 1.532
C2-C3: 1.528
C2-C4: 1.529
C2-C5: 1.544
C5-C6: 1.525
C6-C7: 1.525
C7-C8: 1.523
C8-C9: 1.522
C9-S10: 1.866
C9-N11: 1.440
N11-C5: 1.465
C1-H12: 1.090
C1-H13: 1.092
C1-H14: 1.091
C3-H15: 1.090
C3-H16: 1.089
C3-H17: 1.091
C4-H18: 1.091
C4-H19: 1.092
C4-H20: 1.089
C5-H21: 1.102
C6-H22: 1.092
C6-H23: 1.089
C7-H24: 1.090
C7-H25: 1.093
C8-H26: 1.089
C8-H27: 1.092
C9-H28: 1.087
S10-H29: 1.337
N11-H30: 1.010

angle: value (degrees)
C1-C2-C3: 109.0
C1-C2-C4: 107.7
C1-C2-C5: 109.3
C3-C2-C4: 109.5
C3-C2-C5: 112.1
C4-C2-C5: 109.1
C2-C5-C6: 114.4
C2-C5-N11: 110.4
C6-C5-N11: 108.1
C5-C6-C7: 110.8
C6-C7-C8: 110.1
C7-C8-C9: 110.9
C8-C9-S10: 107.6
C8-C9-N11: 110.2

**CC(C)(C)[C@@H]1CCC[C@H](S)N1**

bond: length (Å)
C1-C2: 1.531
C2-C3: 1.529
C2-C4: 1.528
C2-C5: 1.544
C5-C6: 1.525
C6-C7: 1.525
C7-C8: 1.524
C8-C9: 1.518
C9-S10: 1.810
C9-N11: 1.453
N11-C5: 1.466
C1-H12: 1.090
C1-H13: 1.090
C1-H14: 1.092
C3-H15: 1.092
C3-H16: 1.090
C3-H17: 1.089
C4-H18: 1.091
C4-H19: 1.089
C4-H20: 1.090
C5-H21: 1.106
C6-H22: 1.092
C6-H23: 1.089
C7-H24: 1.090
C7-H25: 1.094
C8-H26: 1.093
C8-H27: 1.089
C9-H28: 1.102
S10-H29: 1.339
N11-H30: 1.011

angle: value (degrees)
C1-C2-C3: 107.8
C1-C2-C4: 109.0
C1-C2-C5: 109.3
C3-C2-C4: 109.5
C3-C2-C5: 109.3
C4-C2-C5: 111.9
C2-C5-C6: 114.6
C2-C5-N11: 110.6
C6-C5-N11: 107.9
C5-C6-C7: 110.7
C6-C7-C8: 110.8
C7-C8-C9: 109.6
C8-C9-S10: 113.2
C8-C9-N11: 109.6

**CC(C)(C)[C@@H]1CCC[C@@H]([N+](=O)[O-])N1**

bond: length (Å)
C1-C2: 1.529
C2-C3: 1.532
C2-C4: 1.527
C2-C5: 1.543
C5-C6: 1.524
C6-C7: 1.524
C7-C8: 1.521
C8-C9: 1.515
C9-N10: 1.571
N10=O11: 1.221
N10-O12: 1.219
C9-N13: 1.412
N13-C5: 1.470
C1-H14: 1.090
C1-H15: 1.089
C1-H16: 1.091
C3-H17: 1.090
C3-H18: 1.092
C3-H19: 1.091
C4-H20: 1.090
C4-H21: 1.089
C4-H22: 1.091
C5-H23: 1.101
C6-H24: 1.089
C6-H25: 1.092
C7-H26: 1.094
C7-H27: 1.090
C8-H28: 1.086
C8-H29: 1.091
C9-H30: 1.089
N13-H31: 1.009

angle: value (degrees)
C1-C2-C3: 107.9
C1-C2-C4: 109.5
C1-C2-C5: 109.0
C3-C2-C4: 109.1
C3-C2-C5: 109.3
C4-C2-C5: 112.0
C2-C5-C6: 114.8
C2-C5-N13: 110.0
C6-C5-N13: 108.4
C5-C6-C7: 110.4
C6-C7-C8: 110.2
C7-C8-C9: 110.6
C8-C9-N10: 108.8
C8-C9-N13: 113.0